# Conformers, computed (gas phase, atoms numbered as in the SMILES, hydrogens last, from a machine-learned potential, ±0.4 kJ/mol)

## C#Cc1cc(C)oc1C(=O)O

{"conformer": "1", "shape": "O7-C8-C9-O10 -1°; C8-C9-O11-H17 180°", "relative_energy_kj_per_mol": 0.0}
{"conformer": "2", "shape": "O7-C8-C9-O10 -179°; C8-C9-O11-H17 -180°", "relative_energy_kj_per_mol": 0.2}
{"conformer": "3", "shape": "O7-C8-C9-O10 -180°; C8-C9-O11-H17 0°", "relative_energy_kj_per_mol": 9.0}

## CCOc1ccc(C#N)cc1

{"conformer": "1", "shape": "C1-C2-O3-C4 179°; C2-O3-C4-C5 1°", "relative_energy_kj_per_mol": 0.0}
{"conformer": "2", "shape": "C1-C2-O3-C4 79°; C2-O3-C4-C5 2°", "relative_energy_kj_per_mol": 4.8}

## COP(OC)OC

{"conformer": "1", "shape": "C1-O2-P3-O4 89°; O2-P3-O4-C5 53°; O2-P3-O6-C7 72°", "relative_energy_kj_per_mol": 0.0}
{"conformer": "2", "shape": "C1-O2-P3-O4 -80°; O2-P3-O4-C5 -47°; O2-P3-O6-C7 -177°", "relative_energy_kj_per_mol": 3.2}
{"conformer": "3", "shape": "C1-O2-P3-O4 -177°; O2-P3-O4-C5 83°; O2-P3-O6-C7 -177°", "relative_energy_kj_per_mol": 10.3}
{"conformer": "4", "shape": "C1-O2-P3-O4 74°; O2-P3-O4-C5 -132°; O2-P3-O6-C7 -175°", "relative_energy_kj_per_mol": 17.7}